Computed conformers (isolated molecules, atoms numbered as in the SMILES, hydrogens last, from a machine-learned potential, ±0.1 kcal/mol):

C[C@H](c1c[nH]nn1)[C@@H]1C[C@@H](S(=O)(=O)N[C@H]2CCNCN2)C1

| conformer | shape | relative energy (kcal/mol) |
| --- | --- | --- |
| 1 | C1-C2-C3-C4 -27°; C1-C2-C8-C9 176°; C9-C10-S11-O12 -66°; C10-S11-N14-C15 -106°; S11-N14-C15-C16 161°; N14 on C15 equatorial | 0.00 |
| 2 | C1-C2-C3-C4 133°; C1-C2-C8-C9 173°; C9-C10-S11-O12 171°; C10-S11-N14-C15 -92°; S11-N14-C15-C16 167°; N14 on C15 axial; hydrogen bond N20-H···O12 2.26 Å | 1.09 |
| 3 | C1-C2-C3-C4 -21°; C1-C2-C8-C9 177°; C9-C10-S11-O12 177°; C10-S11-N14-C15 107°; S11-N14-C15-C16 82°; N14 on C15 equatorial | 1.48 |
| 4 | C1-C2-C3-C4 138°; C1-C2-C8-C9 174°; C9-C10-S11-O12 32°; C10-S11-N14-C15 66°; S11-N14-C15-C16 149°; N14 on C15 equatorial | 2.64 |
| 5 | C1-C2-C3-C4 -45°; C1-C2-C8-C9 -72°; C9-C10-S11-O12 34°; C10-S11-N14-C15 66°; S11-N14-C15-C16 150°; N14 on C15 equatorial | 2.84 |

C[C@H](c1c[nH]nn1)[C@@H]1C[C@@H](S(=O)(=O)N[C@@H]2CCNCN2)C1

| conformer | shape | relative energy (kcal/mol) |
| --- | --- | --- |
| 1 | C1-C2-C3-C4 132°; C1-C2-C8-C9 172°; C9-C10-S11-O12 174°; C10-S11-N14-C15 -91°; S11-N14-C15-C16 -163°; N14 on C15 axial | 0.00 |
| 2 | C1-C2-C3-C4 -16°; C1-C2-C8-C9 51°; C9-C10-S11-O12 59°; C10-S11-N14-C15 95°; S11-N14-C15-C16 -168°; N14 on C15 axial; hydrogen bond N20-H···O13 2.27 Å | 0.31 |
| 3 | C1-C2-C3-C4 138°; C1-C2-C8-C9 174°; C9-C10-S11-O12 59°; C10-S11-N14-C15 88°; S11-N14-C15-C16 -163°; hydrogen bond N14-H···N18 2.22 Å | 2.39 |
| 4 | C1-C2-C3-C4 -29°; C1-C2-C8-C9 176°; C9-C10-S11-O12 178°; C10-S11-N14-C15 104°; S11-N14-C15-C16 -160° | 3.02 |
| 5 | C1-C2-C3-C4 131°; C1-C2-C8-C9 56°; C9-C10-S11-O12 59°; C10-S11-N14-C15 91°; S11-N14-C15-C16 -164°; hydrogen bond N14-H···N18 2.22 Å | 4.86 |

CC(C)(C)[C@H]1O[C@@H]1CN

| conformer | shape | relative energy (kcal/mol) |
| --- | --- | --- |
| 1 | C1-C2-C5-O6 -169°; O6-C7-C8-N9 -44°; C7-C8-N9-H23 178° | 0.00 |
| 2 | C1-C2-C5-O6 -49°; O6-C7-C8-N9 77°; C7-C8-N9-H23 -63° | 0.12 |
| 3 | C1-C2-C5-O6 -170°; O6-C7-C8-N9 -164°; C7-C8-N9-H23 -172° | 0.74 |
| 4 | C1-C2-C5-O6 72°; O6-C7-C8-N9 -163°; C7-C8-N9-H23 55° | 0.87 |
| 5 | C1-C2-C5-O6 -49°; O6-C7-C8-N9 -166°; C7-C8-N9-H23 -71° | 1.65 |

CS(=O)(=O)CC(=O)/C=C(/O)C1CC1

| conformer | shape | relative energy (kcal/mol) |
| --- | --- | --- |
| 1 | C1-S2-C5-C6 55°; S2-C5-C6-O7 -102°; C5-C6-C8-C9 177°; C8-C9-O10-H20 -3°; C8-C9-C11-C12 144° | 0.00 |
| 2 | C1-S2-C5-C6 -62°; S2-C5-C6-O7 94°; C5-C6-C8-C9 -178°; C8-C9-O10-H20 3°; C8-C9-C11-C12 -143° | 0.02 |
| 3 | C1-S2-C5-C6 61°; S2-C5-C6-O7 -92°; C5-C6-C8-C9 176°; C8-C9-O10-H20 179°; C8-C9-C11-C12 -148° | 2.95 |
| 4 | C1-S2-C5-C6 72°; S2-C5-C6-O7 -76°; C5-C6-C8-C9 -157°; C8-C9-O10-H20 -175°; C8-C9-C11-C12 132° | 3.25 |
| 5 | C1-S2-C5-C6 68°; S2-C5-C6-O7 -80°; C5-C6-C8-C9 -169°; C8-C9-O10-H20 179°; C8-C9-C11-C12 147° | 3.48 |